Electron affinities of radicals (computed, gas phase, 298.15 K, ±1.8 kJ/mol):

radical: anion; electron affinity (kJ/mol)
FC(F)CC[S]: FC(F)CC[S-]; 232